# Conformers, computed (isolated molecules, atoms numbered as in the SMILES, hydrogens last, ±0.4 kJ/mol)

## COC(=O)N1CCN(S)CC1

conformer: shape | relative energy (kJ/mol)
1: C1-O2-C3-O4 1°; O2-C3-N5-C6 -11°; C7-N8-S9-H19 64° | 0.00
2: C1-O2-C3-O4 -1°; O2-C3-N5-C6 16°; C7-N8-S9-H19 65° | 0.37
3: C1-O2-C3-O4 1°; O2-C3-N5-C6 -171°; C7-N8-S9-H19 66° | 8.96
4: C1-O2-C3-O4 -1°; O2-C3-N5-C6 174°; C7-N8-S9-H19 -117° | 10.84
5: C1-O2-C3-O4 1°; O2-C3-N5-C6 -170°; C7-N8-S9-H19 -118° | 11.22

## C=CCCC[C@H](Cl)c1ccc(OC)cc1

1: C1-C2-C3-C4 -121°; C2-C3-C4-C5 57°; C3-C4-C5-C6 59°; C4-C5-C6-Cl7 -180°; C5-C6-C8-C9 -126° | 0.00
2: C1-C2-C3-C4 -119°; C2-C3-C4-C5 65°; C3-C4-C5-C6 180°; C4-C5-C6-Cl7 -176°; C5-C6-C8-C9 -122° | 0.00
3: C1-C2-C3-C4 123°; C2-C3-C4-C5 -57°; C3-C4-C5-C6 -56°; C4-C5-C6-Cl7 -59°; C5-C6-C8-C9 -116° | 0.03
4: C1-C2-C3-C4 -119°; C2-C3-C4-C5 67°; C3-C4-C5-C6 -178°; C4-C5-C6-Cl7 -174°; C5-C6-C8-C9 57° | 0.61
5: C1-C2-C3-C4 -121°; C2-C3-C4-C5 57°; C3-C4-C5-C6 59°; C4-C5-C6-Cl7 -179°; C5-C6-C8-C9 -124° | 0.65

## CC(=O)N(CO)[C@]1(/C=N/O)O[C@H](CO)[C@@H]2SCO[C@]21O

1: C1-C2-N4-C5 -8°; C2-N4-C5-O6 -87°; N4-C5-O6-H26 -86°; C2-N4-C7-C8 -64°; N4-C7-C8-N9 -130°; hydrogen bond O6-H···O14 1.91 Å; hydrogen bond O14-H···O20 1.94 Å; hydrogen bond O20-H···O6 2.07 Å | 0.00
2: C1-C2-N4-C5 -2°; C2-N4-C5-O6 -83°; N4-C5-O6-H26 -64°; C2-N4-C7-C8 -104°; N4-C7-C8-N9 -116°; hydrogen bond O6-H···O11 2.23 Å; hydrogen bond O20-H···O3 1.76 Å | 6.36
3: C1-C2-N4-C5 5°; C2-N4-C5-O6 -90°; N4-C5-O6-H26 -71°; C2-N4-C7-C8 -84°; N4-C7-C8-N9 0°; hydrogen bond O6-H···O14 1.98 Å; hydrogen bond O20-H···O3 1.81 Å | 6.48
4: C1-C2-N4-C5 -6°; C2-N4-C5-O6 -93°; N4-C5-O6-H26 -103°; C2-N4-C7-C8 -67°; N4-C7-C8-N9 -129°; hydrogen bond O6-H···O14 1.88 Å; hydrogen bond O20-H···O6 1.91 Å | 10.82
5: C1-C2-N4-C5 11°; C2-N4-C5-O6 -100°; N4-C5-O6-H26 -80°; C2-N4-C7-C8 -73°; N4-C7-C8-N9 -133°; hydrogen bond O6-H···O14 2.04 Å | 18.86

## CC(=O)N(CO)[C@]1(/C=N/O)O[C@@H](CO)[C@@H]2SCO[C@]21O

1: C1-C2-N4-C5 -11°; C2-N4-C5-O6 -74°; N4-C5-O6-H26 -36°; C2-N4-C7-C8 -66°; N4-C7-C8-N9 -129°; hydrogen bond O6-H···O20 1.98 Å; hydrogen bond O14-H···N9 2.05 Å | 0.00
2: C1-C2-N4-C5 -13°; C2-N4-C5-O6 110°; N4-C5-O6-H26 68°; C2-N4-C7-C8 -58°; N4-C7-C8-N9 -128°; hydrogen bond O6-H···O11 2.24 Å; hydrogen bond O14-H···N9 2.05 Å | 3.15
3: C1-C2-N4-C5 165°; C2-N4-C5-O6 80°; N4-C5-O6-H26 -67°; C2-N4-C7-C8 93°; N4-C7-C8-N9 -2°; hydrogen bond O6-H···O3 2.27 Å; hydrogen bond O20-H···O6 1.83 Å | 12.19
4: C1-C2-N4-C5 -8°; C2-N4-C5-O6 -90°; N4-C5-O6-H26 87°; C2-N4-C7-C8 -65°; N4-C7-C8-N9 -124°; hydrogen bond O14-H···N9 2.07 Å; hydrogen bond O20-H···O6 1.90 Å | 16.21
5: C1-C2-N4-C5 174°; C2-N4-C5-O6 -64°; N4-C5-O6-H26 72°; C2-N4-C7-C8 -51°; N4-C7-C8-N9 -54°; hydrogen bond O6-H···O3 2.11 Å; hydrogen bond O20-H···O6 1.85 Å | 17.21

## CN(c1nnncc1S(C)(=O)=O)C(C)(C)C

1: C1-N2-C3-N4 -127°; C7-C8-S9-C10 -121°; C1-N2-C13-C14 -162° | 0.00
2: C1-N2-C3-N4 145°; C7-C8-S9-C10 38°; C1-N2-C13-C14 -86° | 1.89
3: C1-N2-C3-N4 -57°; C7-C8-S9-C10 124°; C1-N2-C13-C14 -81° | 7.18

## C#C[C@](N)(C#N)CCF

1: C2-C3-N4-H11 66°; C2-C3-C7-C8 -52°; C3-C7-C8-F9 -63° | 0.00
2: C2-C3-N4-H11 -57°; C2-C3-C7-C8 60°; C3-C7-C8-F9 180° | 3.05
3: C2-C3-N4-H11 -65°; C2-C3-C7-C8 -70°; C3-C7-C8-F9 -86° | 5.65
4: C2-C3-N4-H11 -170°; C2-C3-C7-C8 68°; C3-C7-C8-F9 -69° | 6.22
5: C2-C3-N4-H11 -167°; C2-C3-C7-C8 -179°; C3-C7-C8-F9 -177° | 6.69